Conformers (computed, gas phase, atoms numbered as in the SMILES, hydrogens last, machine-learned potential, ±0.4 kJ/mol)

**CC(=O)[C@]1(C#N)c2cnc3ncccc3c2C[C@@H](O)[C@H]1CCO**

| conformer | shape | relative energy (kJ/mol) |
| --- | --- | --- |
| 1 | C1-C2-C4-C5 164°; C17-C18-O19-H34 173°; C18-C20-C21-C22 84°; C20-C21-C22-O23 -58°; C21-C22-O23-H40 127°; hydrogen bond O19-H···O23 1.83 Å | 0.0 |
| 2 | C1-C2-C4-C5 1°; C17-C18-O19-H34 -163°; C18-C20-C21-C22 -45°; C20-C21-C22-O23 79°; C21-C22-O23-H40 179°; hydrogen bond O19-H···O23 2.15 Å | 2.2 |
| 3 | C1-C2-C4-C5 171°; C17-C18-O19-H34 67°; C18-C20-C21-C22 -178°; C20-C21-C22-O23 50°; C21-C22-O23-H40 -174° | 2.9 |
| 4 | C1-C2-C4-C5 -34°; C17-C18-O19-H34 -78°; C18-C20-C21-C22 -62°; C20-C21-C22-O23 80°; C21-C22-O23-H40 -75°; hydrogen bond O23-H···O19 1.88 Å | 3.9 |
| 5 | C1-C2-C4-C5 -62°; C17-C18-O19-H34 140°; C18-C20-C21-C22 -57°; C20-C21-C22-O23 -45°; C21-C22-O23-H40 -70°; hydrogen bond O19-H···O23 2.02 Å | 6.5 |

**C=C(C(F)F)C1CC1**

| conformer | shape | relative energy (kJ/mol) |
| --- | --- | --- |
| 1 | C1-C2-C3-F4 -123°; C1-C2-C6-C7 -88° | 0.0 |
| 2 | C1-C2-C3-F4 116°; C1-C2-C6-C7 -92° | 3.6 |

16
C=C(C(F)F)C1CC1 conformer 1, 0.0 kJ/mol
C 0.47 1.72 0.44
C 0.64 0.42 0.19
C 1.78 -0.29 0.86
F 2.59 -0.86 -0.07
F 1.32 -1.30 1.65
C -0.21 -0.41 -0.69
C -1.43 -1.08 -0.11
C -1.57 0.04 -1.11
H 1.13 2.25 1.12
H -0.32 2.29 -0.03
H 2.39 0.37 1.48
H 0.35 -1.00 -1.40
H -1.66 -0.85 0.92
H -1.65 -2.08 -0.43
H -1.93 0.99 -0.74
H -1.89 -0.21 -2.11

16
C=C(C(F)F)C1CC1 conformer 2, 3.6 kJ/mol
C -0.54 0.44 1.71
C -0.39 0.58 0.39
C -0.31 1.94 -0.24
F 0.91 2.12 -0.81
F -0.47 2.93 0.67
C -0.28 -0.54 -0.58
C 1.08 -1.08 -0.95
C 0.12 -1.92 -0.15
H -0.59 1.30 2.35
H -0.61 -0.54 2.16
H -1.06 2.08 -1.02
H -0.99 -0.49 -1.40
H 1.25 -1.34 -1.98
H 1.92 -0.66 -0.42
H 0.34 -2.07 0.90
H -0.36 -2.75 -0.64

**C[C@](CBr)(c1cn[nH]c1)[C@H](/C=N\O)C(F)(F)F**

| conformer | shape | relative energy (kJ/mol) |
| --- | --- | --- |
| 1 | C1-C2-C3-Br4 55°; C1-C2-C5-C6 155°; C1-C2-C10-C11 165°; C2-C10-C11-N12 100°; C11-N12-O13-H28 177° | 0.0 |
| 2 | C1-C2-C3-Br4 56°; C1-C2-C5-C6 -26°; C1-C2-C10-C11 164°; C2-C10-C11-N12 99°; C11-N12-O13-H28 176° | 1.1 |
| 3 | C1-C2-C3-Br4 -63°; C1-C2-C5-C6 160°; C1-C2-C10-C11 173°; C2-C10-C11-N12 102°; C11-N12-O13-H28 178° | 2.1 |
| 4 | C1-C2-C3-Br4 -62°; C1-C2-C5-C6 -178°; C1-C2-C10-C11 75°; C2-C10-C11-N12 122°; C11-N12-O13-H28 -178° | 4.1 |
| 5 | C1-C2-C3-Br4 -63°; C1-C2-C5-C6 4°; C1-C2-C10-C11 76°; C2-C10-C11-N12 123°; C11-N12-O13-H28 178° | 5.9 |